## Calculated conformers of Cc1csnc1CB(O)O (isolated molecules, atoms numbered as in the SMILES, hydrogens last, from a machine-learned potential, ±0.004 eV)

conformer  shape                                                                                                    energy above the lowest (eV)
1          N5-C6-C7-B8 -2°; C6-C7-B8-O9 1°; C7-B8-O9-H17 0°; C7-B8-O10-H18 180°; hydrogen bond O9-H···N5 1.89 Å     0.000
2          N5-C6-C7-B8 -11°; C6-C7-B8-O9 -174°; C7-B8-O9-H17 1°; C7-B8-O10-H18 0°; hydrogen bond O10-H···N5 1.90 Å  0.141
3          N5-C6-C7-B8 -99°; C6-C7-B8-O9 159°; C7-B8-O9-H17 178°; C7-B8-O10-H18 179°                                0.339